Relaxed molecules, calculated positions (Å). Atoms in the order of the SMILES, hydrogens last

C/N=C/CC#N

Double bond: N2=C3
Triple bond: C5#N6

atom,x (Å),y (Å),z (Å)
C1,0.164,2.141,0.357
N2,-0.151,0.964,-0.429
C3,0.225,-0.152,0.029
C4,-0.048,-1.417,-0.742
C5,-0.677,-2.433,0.101
N6,-1.166,-3.223,0.788
H7,0.746,2.826,-0.257
H8,0.719,1.913,1.272
H9,-0.766,2.644,0.616
H10,0.762,-0.255,0.977
H11,0.886,-1.827,-1.127
H12,-0.694,-1.182,-1.585

CO/C(CF)=N/CC(N)=O

Double bonds: C3=N6, C8=O10

atom,x (Å),y (Å),z (Å)
C1,2.018,-1.704,0.133
O2,1.943,-0.665,-0.842
C3,0.813,0.063,-0.827
C4,0.898,1.175,-1.844
F5,-0.245,1.199,-2.617
N6,-0.138,-0.192,-0.035
C7,-1.308,0.667,-0.028
C8,-2.074,0.588,1.282
N9,-1.667,-0.378,2.132
O10,-2.997,1.348,1.506
H11,2.983,-2.173,-0.018
H12,1.213,-2.419,-0.012
H13,1.948,-1.287,1.136
H14,0.989,2.139,-1.343
H15,1.754,1.012,-2.492
H16,-1.081,1.722,-0.195
H17,-2.004,0.366,-0.810
H18,-0.894,-0.964,1.874
H19,-2.152,-0.495,3.001

CC(=O)/C=C/CO

Double bonds: C2=O3, C4=C5

atom,x (Å),y (Å),z (Å)
C1,2.108,0.412,1.586
C2,0.626,0.193,1.437
O3,-0.121,0.192,2.394
C4,0.131,-0.021,0.050
C5,-1.161,-0.264,-0.181
C6,-1.766,-0.493,-1.527
O7,-0.866,-0.350,-2.606
H8,2.406,1.306,1.038
H9,2.362,0.520,2.636
H10,2.654,-0.427,1.153
H11,0.845,0.001,-0.762
H12,-1.834,-0.298,0.669
H13,-2.145,-1.514,-1.582
H14,-2.631,0.168,-1.644
H15,-0.609,0.572,-2.660

CC(=O)[C@](O)(C#N)CC(C)(C)C

Double bond: C2=O3
Triple bond: C6#N7

atom,x (Å),y (Å),z (Å)
C1,1.018,-0.491,-3.075
C2,0.325,0.686,-2.462
O3,-0.307,1.496,-3.097
C4,0.387,0.877,-0.922
O5,-0.341,2.017,-0.585
C6,1.823,1.071,-0.601
N7,2.959,1.192,-0.420
C8,-0.162,-0.392,-0.245
C9,-0.490,-0.333,1.260
C10,0.617,0.337,2.069
C11,-1.815,0.387,1.509
C12,-0.636,-1.784,1.723
H13,1.079,-0.351,-4.149
H14,0.443,-1.393,-2.863
H15,2.012,-0.621,-2.649
H16,-0.603,2.414,-1.431
H17,0.567,-1.189,-0.416
H18,-1.075,-0.670,-0.780
H19,0.377,0.274,3.131
H20,0.717,1.392,1.814
H21,1.583,-0.145,1.914
H22,-2.623,-0.088,0.951
H23,-1.763,1.432,1.219
H24,-2.065,0.332,2.570
H25,-1.401,-2.305,1.145
H26,0.303,-2.329,1.617
H27,-0.929,-1.817,2.772

CO[C@H]1CC[C@H]([C@@H]2CO2)C1=O

Double bond: C10=O11

atom,x (Å),y (Å),z (Å)
C1,-0.489,-3.029,1.669
O2,0.607,-2.367,1.056
C3,0.366,-1.013,0.818
C4,1.648,-0.238,0.564
C5,1.165,1.037,-0.138
C6,0.072,0.550,-1.094
C7,-1.054,1.501,-1.388
C8,-0.892,2.950,-1.327
O9,-1.557,2.243,-0.273
C10,-0.457,-0.728,-0.441
O11,-1.351,-1.410,-0.878
H12,-0.183,-4.059,1.822
H13,-1.375,-2.999,1.037
H14,-0.716,-2.572,2.637
H15,-0.176,-0.553,1.660
H16,2.204,-0.042,1.477
H17,2.279,-0.832,-0.100
H18,0.722,1.715,0.594
H19,1.968,1.562,-0.649
H20,0.507,0.238,-2.048
H21,-1.831,1.093,-2.023
H22,-1.530,3.588,-1.922
H23,0.072,3.363,-1.052

COCC[C@H](S)CN

atom,x (Å),y (Å),z (Å)
C1,0.622,1.706,-2.737
O2,-0.006,1.135,-1.614
C3,0.086,-0.275,-1.632
C4,-0.610,-0.819,-0.406
C5,-0.097,-0.237,0.905
S6,1.687,-0.558,1.155
C7,-0.839,-0.830,2.094
N8,-0.564,-0.073,3.308
H9,0.161,1.357,-3.667
H10,0.504,2.784,-2.663
H11,1.688,1.459,-2.763
H12,-0.386,-0.669,-2.539
H13,1.139,-0.579,-1.641
H14,-0.495,-1.906,-0.396
H15,-1.678,-0.599,-0.479
H16,-0.232,0.841,0.913
H17,2.141,0.514,0.498
H18,-0.593,-1.899,2.166
H19,-1.909,-0.760,1.887
H20,0.427,-0.106,3.512
H21,-1.046,-0.483,4.096

C=C[C@H](N/C=C\C#CC)[S@@](C)=O

Double bonds: C1=C2, C5=C6, S10=O12
Triple bond: C7#C8

atom,x (Å),y (Å),z (Å)
C1,2.785,2.653,0.263
C2,2.137,1.507,0.469
C3,1.063,0.999,-0.431
N4,0.016,0.299,0.264
C5,-0.744,0.997,1.186
C6,-2.024,0.696,1.481
C7,-2.712,-0.344,0.797
C8,-3.226,-1.240,0.166
C9,-3.854,-2.314,-0.595
S10,1.749,-0.186,-1.669
C11,2.493,-1.351,-0.523
O12,0.557,-0.873,-2.232
H13,2.530,3.300,-0.566
H14,3.583,2.971,0.916
H15,2.388,0.871,1.310
H16,0.693,1.808,-1.074
H17,-0.529,-0.289,-0.361
H18,-0.231,1.792,1.709
H19,-2.529,1.246,2.259
H20,-3.279,-2.524,-1.496
H21,-4.864,-2.039,-0.892
H22,-3.909,-3.227,-0.006
H23,1.757,-1.633,0.227
H24,2.770,-2.211,-1.129
H25,3.380,-0.910,-0.074

O=P(O)(O)c1ccc(C(F)(F)F)cc1

Double bond: O1=P2
Aromatic bonds: C5:C6, C5:C14, C6:C7, C7:C8, C8:C13, C13:C14

atom,x (Å),y (Å),z (Å)
O1,-0.188,3.483,-0.833
P2,-0.113,2.214,-1.548
O3,1.148,2.101,-2.517
O4,-1.297,1.847,-2.530
C5,-0.074,0.772,-0.500
C6,0.040,-0.516,-1.029
C7,0.076,-1.611,-0.181
C8,0.002,-1.417,1.196
C9,0.093,-2.609,2.105
F10,-0.546,-3.668,1.596
F11,-0.430,-2.366,3.309
F12,1.366,-2.980,2.296
C13,-0.108,-0.140,1.731
C14,-0.147,0.957,0.878
H15,1.849,2.693,-2.231
H16,-1.512,2.563,-3.136
H17,0.092,-0.661,-2.099
H18,0.156,-2.611,-0.582
H19,-0.169,-0.005,2.801
H20,-0.239,1.959,1.272